# Computed geometry (gas phase, Å, at the energy minimum)

32
C13H11BrN2O4S
H 1.958 1.498 2.881
H -1.162 -0.975 -3.252
O -1.386 -2.002 0.253
C 0.573 3.146 2.712
H 2.435 1.264 -0.714
H -2.841 -3.765 -0.985
H -1.387 -4.532 -0.316
C 1.633 0.804 -1.271
N -1.602 2.664 1.864
C 0.971 1.826 2.594
C -1.838 -4.116 -1.212
C -0.712 3.531 2.345
H -1.854 -4.845 -2.013
C -0.055 -0.926 -1.426
C 0.270 0.629 -3.247
N 0.354 -0.447 1.926
C -0.384 -0.469 -2.698
O 2.702 -0.133 1.189
C 0.973 -0.286 -0.719
S 1.532 -0.875 0.858
H 1.786 2.120 -2.956
O 1.531 -2.298 0.820
C 0.043 0.929 2.077
Br 1.768 4.435 3.389
H -1.026 4.561 2.441
H -1.956 0.705 1.320
C -0.873 -2.031 -0.843
O -1.034 -3.031 -1.703
C 1.273 1.269 -2.533
H -0.463 -1.021 1.725
H -0.004 0.978 -4.232
C -1.223 1.394 1.725
SMILES: COC(=O)c1ccccc1S(=O)(=O)Nc1cncc(Br)c1

32
C15H12N2O3
C -0.566 -0.416 0.202
H 5.871 1.968 -1.368
H -3.100 -3.112 3.578
N -5.942 -4.245 -1.143
C -0.175 2.725 -1.851
H -1.850 1.483 -1.301
H 4.057 0.408 -0.653
H 6.218 1.286 0.226
O -1.926 -0.464 0.074
H 1.951 0.223 0.186
C -2.428 -1.816 2.014
N -3.468 -2.093 -0.133
C 0.002 0.760 -0.494
H -0.770 3.419 -2.426
H -1.702 -1.286 2.608
C 1.191 2.919 -1.751
C -4.124 -3.480 1.724
O 3.305 2.302 -0.979
H 1.677 3.754 -2.235
C 4.134 1.415 -0.236
H -4.754 -4.276 2.090
C -5.165 -3.705 -0.478
C -0.786 1.642 -1.222
C 1.385 0.941 -0.386
C -3.205 -2.830 2.541
H 3.794 1.384 0.802
C 1.979 2.026 -1.016
H 5.608 2.940 0.084
O 0.068 -1.238 0.806
C -2.607 -1.504 0.666
C 5.545 1.937 -0.331
C -4.216 -3.067 0.402
SMILES: CCOc1cccc(C(=O)Oc2cccc(C#N)n2)c1

41
C13H25NO2
H 0.966 -2.327 -2.094
C -1.869 1.484 -0.216
H 0.036 -1.351 2.139
H -0.197 2.815 2.554
H -1.156 2.249 -0.511
H 1.192 -0.051 2.316
C 1.990 -0.460 -2.305
H 1.934 -1.923 -0.703
H -2.102 1.211 2.521
C -2.327 -1.631 -0.016
H -2.966 -2.456 0.301
C 0.162 -0.014 0.404
H -2.813 -1.181 -0.885
H 1.564 -1.435 1.290
H -0.507 -2.729 0.377
O -3.057 2.091 0.269
H -1.953 -1.105 2.035
H 1.239 0.177 -2.780
C 3.002 0.407 -1.557
N -1.161 1.226 2.141
C 1.100 1.157 0.025
H -2.776 2.806 0.847
C 1.258 -1.496 -1.448
C -2.238 -0.607 1.107
H 1.009 1.909 0.808
C 0.772 -0.758 1.604
H 3.956 -0.122 -1.496
H 3.178 1.681 0.148
H 0.751 1.635 -0.893
H 2.508 -0.966 -3.121
H -3.219 -0.157 1.275
H -1.051 -2.805 -1.287
O -0.934 2.645 1.964
C -0.032 -0.977 -0.797
H -2.152 0.924 -1.103
C -1.249 0.538 0.831
H -0.543 -0.409 -1.584
H 3.191 1.305 -2.150
C 2.585 0.812 -0.142
C -0.954 -2.138 -0.428
H 2.863 0.027 0.560
SMILES: C[C@@]12CCCCC[C@H]1CCC[C@@]2(CO)NO

41
C13H25NO2
C -0.035 -0.346 -0.534
H 0.127 -2.435 -0.056
H -0.956 -2.177 2.307
H 1.352 -2.973 1.792
H -2.339 -0.123 1.941
C 2.340 -0.595 0.463
C -0.718 1.973 -1.373
H -0.388 -0.515 2.224
H -0.487 -1.540 -2.293
C -0.218 -1.523 1.836
O -2.707 0.247 1.135
H 1.970 1.272 -1.688
H -1.550 2.681 -1.389
C -1.199 0.691 -0.671
N -1.656 1.122 0.668
H 1.174 -2.178 3.341
H -0.516 1.729 -2.417
H 1.219 -1.484 -1.893
H 0.816 0.766 1.062
H 2.250 -0.168 2.555
C 1.169 -2.002 2.263
H 0.459 -0.104 -2.670
C 1.648 1.569 -0.686
H 3.258 -1.546 2.164
H 2.356 -1.467 -0.197
H 2.521 2.002 -0.193
H 0.316 2.965 0.239
H -3.920 0.786 -0.532
H -2.631 -0.875 -1.197
C 0.530 2.597 -0.767
H -2.112 0.130 -2.546
H 3.283 -0.072 0.287
C 1.182 0.356 0.116
C 0.308 -0.887 -1.931
C -2.384 0.143 -1.492
C -0.440 -1.577 0.317
H 0.834 3.458 -1.365
C 2.313 -1.056 1.918
H -2.157 1.993 0.531
H -1.484 -1.813 0.117
O -3.527 0.976 -1.388
SMILES: C[C@@]12CCCCC[C@H]1CCC[C@]2(CO)NO

28
C11H11NO5
H -1.899 -1.256 2.972
C -0.342 1.195 1.748
C 0.903 1.419 -0.945
H 0.752 -3.149 1.588
C -0.972 0.643 3.007
H -1.704 -0.589 -1.736
C -0.261 0.668 -0.789
O 2.662 1.526 -4.635
H -1.000 -3.121 1.899
C -0.020 -2.808 2.270
O -1.509 1.344 3.829
O -2.072 0.052 0.588
H 1.321 1.965 -0.113
H 0.145 -3.251 3.255
H 2.433 2.062 -2.331
C -0.903 -0.858 3.196
C -0.983 0.582 0.519
C 0.986 0.780 -3.238
C -0.172 0.024 -3.114
O 1.164 0.196 -5.461
H -0.671 -1.069 4.243
H -0.482 2.276 1.734
C -0.796 -0.022 -1.878
C 1.536 1.484 -2.180
H 0.725 0.973 1.759
N 1.656 0.838 -4.546
H -0.559 -0.504 -3.970
O 0.063 -1.399 2.327
SMILES: COCC(=O)CC(=O)c1ccc([N+](=O)[O-])cc1